# Computed bonds broken and formed (isolated molecules, 298.15 K, bond dissociation enthalpies in kJ/mol, machine-learned potential, ±3 kJ/mol)

FC(F)(F)c1cnc(-c2ccccc2)nc1 + hydrogen bromide (Br) -> FC(F)(F)c1cnc(Br)nc1 + benzene (c1ccccc1); broken C-C in FC(F)(F)c1cnc(-c2ccccc2)nc1 497, Br-H in hydrogen bromide (Br) 365; formed C-Br in FC(F)(F)c1cnc(Br)nc1 325, C-H in benzene (c1ccccc1) 471; ΔH 862 - 796 = 66 kJ/mol

FC(F)(F)c1cnc(Cc2ccccc2)nc1 + hydrogen bromide (Br) -> BrCc1ccccc1 + FC(F)(F)c1cncnc1; broken C-C in FC(F)(F)c1cnc(Cc2ccccc2)nc1 381, Br-H in hydrogen bromide (Br) 365; formed C-Br in BrCc1ccccc1 245, C-H in FC(F)(F)c1cncnc1 459; ΔH 746 - 704 = 42 kJ/mol

FC(F)(F)c1cncnc1 + chloromethane (CCl) -> Cc1ncc(C(F)(F)F)cn1 + hydrogen chloride (Cl); broken C-H in FC(F)(F)c1cncnc1 459, C-Cl in chloromethane (CCl) 350; formed C-C in Cc1ncc(C(F)(F)F)cn1 435, H-Cl in hydrogen chloride (Cl) 431; ΔH 809 - 866 = -57 kJ/mol